**Geometry (calculated, isolated molecules, Å, at the energy minimum)**

**COC(=O)[C@@H]1CO[C@H](CN)C[C@@H](C(F)(F)F)C1, C10H16F3NO3**

33
COC(=O)[C@@H]1CO[C@H](CN)C[C@@H](C(F)(F)F)C1
C 1.0169 -3.5590 1.7474
O 1.2984 -2.1557 1.8010
C 1.3698 -1.5588 0.6022
O 1.2472 -2.1481 -0.4409
C 1.6337 -0.0722 0.7431
C 0.5503 0.5388 1.6298
O -0.7281 0.2150 1.1187
C -1.3590 1.2385 0.3565
C -2.6225 0.6099 -0.1908
N -3.4575 0.1507 0.9115
C -0.4656 1.7949 -0.7537
C 0.4534 0.7465 -1.3913
C 0.7488 1.1399 -2.8201
F 1.3482 2.3404 -2.8974
F -0.3714 1.2177 -3.5536
F 1.5509 0.2636 -3.4324
C 1.7713 0.5852 -0.6263
H 0.0699 -3.7312 1.2434
H 0.9690 -3.8861 2.7794
H 1.8056 -4.0823 1.2133
H 2.5851 0.0247 1.2741
H 0.6833 1.6213 1.7040
H 0.6144 0.1160 2.6301
H -1.6446 2.0520 1.0328
H -2.3387 -0.1819 -0.8956
H -3.1681 1.3713 -0.7490
H -2.9403 -0.5269 1.4561
H -4.2824 -0.3142 0.5592
H 0.1512 2.6093 -0.3713
H -1.1190 2.2363 -1.5073
H -0.0479 -0.2197 -1.4561
H 2.2163 1.5738 -0.4950
H 2.4612 -0.0099 -1.2219

Rotational constants (GHz): 0.561, 0.360, 0.268

**COC(=O)[C@@H]1CO[C@H](CN)C[C@H](C(F)(F)F)C1, C10H16F3NO3**

33
COC(=O)[C@@H]1CO[C@H](CN)C[C@H](C(F)(F)F)C1
C -1.1801 0.9045 -4.5935
O -0.3511 0.9309 -3.4244
C -0.6848 0.0343 -2.4852
O -1.5920 -0.7515 -2.6045
C 0.1851 0.1589 -1.2600
C 0.2880 -1.1921 -0.5605
O 1.3437 -1.1657 0.3837
C 0.9725 -0.9231 1.7393
C 0.4529 -2.1932 2.3856
N 1.4960 -3.2083 2.3631
C -0.0083 0.2308 1.9054
C 0.2959 1.4094 0.9754
C -0.1310 2.7037 1.6297
F -1.4460 2.7229 1.8928
F 0.5041 2.9040 2.7922
F 0.1307 3.7672 0.8592
C -0.3963 1.2732 -0.3828
H -2.2093 1.1335 -4.3302
H -0.7742 1.6614 -5.2539
H -1.1414 -0.0761 -5.0596
H 1.1885 0.4480 -1.5762
H -0.6657 -1.4713 -0.1088
H 0.5351 -1.9606 -1.2918
H 1.9180 -0.6620 2.2169
H -0.4745 -2.4918 1.8788
H 0.1951 -1.9728 3.4233
H 1.1462 -4.0922 2.7048
H 1.7986 -3.3514 1.4082
H 0.0433 0.5470 2.9473
H -1.0335 -0.1042 1.7323
H 1.3757 1.4981 0.8340
H -0.3235 2.2125 -0.9304
H -1.4574 1.0759 -0.2102

Rotational constants (GHz): 0.453, 0.351, 0.217